## Bonds broken and formed, computed (gas phase, 298.15 K, bond dissociation enthalpies in kcal/mol, machine-learned potential, ±0.5 kcal/mol)

CC(=O)NC#CC1CS1 + C -> CC#CC1CS1 + CC(N)=O
Broken: C-N in CC(=O)NC#CC1CS1 125.4, C-H in C 104.7
Formed: C-C in CC#CC1CS1 125.0, N-H in CC(N)=O 111.6
ΔH = 230.1 - 236.6 = -6.5 kcal/mol

CCCC=COC + S -> COC=CS + CCC
Broken: C-C in CCCC=COC 101.1, S-H in S 90.9
Formed: C-S in COC=CS 86.6, C-H in CCC 101.4
ΔH = 192.0 - 188.0 = 4.0 kcal/mol

N#CCO[SiH3] + [H][H] -> C#N + CO[SiH3]
Broken: C-C in N#CCO[SiH3] 113.1, H-H in [H][H] 104.1
Formed: C-H in C#N 126.3, C-H in CO[SiH3] 96.8
ΔH = 217.2 - 223.1 = -5.9 kcal/mol

C=CCCCN(C)C + CCl -> C + C=CC(Cl)CCN(C)C
Broken: H-C in C=CCCCN(C)C 85.5, C-Cl in CCl 83.6
Formed: H-C in C 104.7, C-Cl in C=CC(Cl)CCN(C)C 71.6
ΔH = 169.1 - 176.3 = -7.2 kcal/mol

CCC(=O)C=CCBr + CCl -> C + CCC(=O)C=CC(Cl)Br
Broken: H-C in CCC(=O)C=CCBr 82.2, C-Cl in CCl 83.6
Formed: H-C in C 104.7, C-Cl in CCC(=O)C=CC(Cl)Br 62.4
ΔH = 165.8 - 167.1 = -1.3 kcal/mol